## Geometry, computed (isolated molecules, Å, at the energy minimum)

13
C4H7ClO
H -2.019 -0.408 0.316
H -0.941 -0.126 -1.857
C -0.262 -0.218 1.607
C 1.103 0.199 -1.165
Cl 1.689 -1.459 -1.477
O -0.929 1.294 -0.280
H 1.613 0.573 -0.285
C -1.012 -0.005 0.329
H 0.733 0.216 1.570
H -0.800 0.243 2.434
C -0.381 0.173 -0.978
H -0.171 -1.284 1.810
H 1.378 0.802 -2.025
SMILES: C[C@H]1O[C@H]1CCl